Calculated reaction energies (gas phase, 298.15 K, from a machine-learned potential, ±0.6 kcal/mol):

reaction	reaction enthalpy (kcal/mol)	ΔG (kcal/mol)
C=Cc1nnc(F)[nH]1 + methane, C -> ethylene, C=C + Cc1nnc(F)[nH]1	5.9	4.8
C=Cc1nnc(F)[nH]1 + hydrogen chloride, Cl -> CC(Cl)c1nnc(F)[nH]1	-13.7	-3.1
C=Cc1nnc(F)[nH]1 + water, O -> OCCc1nnc(F)[nH]1	-10.3	0.9
C=Cc1nnc(F)[nH]1 + hydrogen bromide, Br -> Fc1nnc(CCBr)[nH]1	-16.3	-5.5